## Proton affinity by substituent (calculated, gas phase, 298.15 K, machine-learned potential, ±0.02 eV)

substituent        molecule            product                 proton affinity (eV)
bromo              CSCOC(=O)OCBr       CSCOC(=O)[OH+]CBr       7.505
difluoromethyl     CSCOC(=O)OCC(F)F    CSCOC(=O)[OH+]CC(F)F    7.543
H                  COC(=O)OCSC         C[OH+]C(=O)OCSC         7.739
chloromethyl       CSCOC(=O)OCCCl      CSCOC(=O)[OH+]CCCl      7.863
2-thienyl          CSCOC(=O)OCc1cccs1  CSCOC(=O)[OH+]Cc1cccs1  8.017
dimethylphosphino  CSCOC(=O)OCP(C)C    CSCOC(=O)[OH+]CP(C)C    8.026
2-furyl            CSCOC(=O)OCc1ccco1  CSCOC(=O)[OH+]Cc1ccco1  8.062

substituent       molecule               product                    proton affinity (eV)
cyano             CCCOC(=S)CC#N          CCC[OH+]C(=S)CC#N          7.553
trifluoromethyl   CCCOC(=S)CC(F)(F)F     CCC[OH+]C(=S)CC(F)(F)F     7.677
trifluoromethoxy  CCCOC(=S)COC(F)(F)F    CCC[OH+]C(=S)COC(F)(F)F    7.750
H                 CCCOC(C)=S             CCC[OH+]C(C)=S             7.816
isopropyl         CCCOC(=S)CC(C)C        CCC[OH+]C(=S)CC(C)C        7.961
4-methylphenyl    CCCOC(=S)Cc1ccc(C)cc1  CCC[OH+]C(=S)Cc1ccc(C)cc1  8.252